# Calculated proton affinities (isolated molecules, 298.15 K, from a machine-learned potential, ±2 kJ/mol)

## NC(CO)OC(F)(F)F

ion formed: atom | proton affinity (kJ/mol)
[NH3+]C(CO)OC(F)(F)F: N | 867.9

## NC(COc1ccccc1)C(F)F

[NH3+]C(COc1ccccc1)C(F)F: N | 898.2

## NC(CS)C(=O)O

[NH3+]C(CS)C(=O)O: N | 902.2

## NC(Cc1ccc([N+](=O)[O-])cc1)c1cccs1

[NH3+]C(Cc1ccc([N+](=O)[O-])cc1)c1cccs1: N | 908.2

## NC(Cc1ccccc1)C[N+](=O)[O-]

[NH3+]C(Cc1ccccc1)C[N+](=O)[O-]: N | 921.0

## NC(Cc1ccccc1)c1ccc([N+](=O)[O-])cc1

[NH3+]C(Cc1ccccc1)c1ccc([N+](=O)[O-])cc1: N | 912.9

## NC(Cc1cccs1)OC(F)(F)F

[NH3+]C(Cc1cccs1)OC(F)(F)F: N | 877.4

## NC(Cl)CC(F)F

[NH3+]C(Cl)CC(F)F: N | 857.4

## NC(Cl)CO

[NH3+]C(Cl)CO: N | 868.0

## NC(F)Cc1ccncc1

NC(F)Cc1cc[nH+]cc1: N | 946.6
[NH3+]C(F)Cc1ccncc1: N | 855.5

## NC(N)CCl

NC([NH3+])CCl: N | 910.4

## NC(O)CB(O)O

[NH3+]C(O)CB(O)O: N | 919.6